Electron affinities of radicals, calculated (isolated molecules, 298.15 K, from a machine-learned potential, ±1.8 kJ/mol):

radical	anion	electron affinity (kJ/mol)
CSCSC[S]	CSCSC[S-]	238.2